Isomers, computed (isolated molecules, 298.15 K)

C10H9BClN5O6 (±0.3 kcal/mol)

{"isomer": "Nc1nc(B(O)O)c(Cl)cc1/N=N/[C@H](O)OC(=O)c1cocn1", "enthalpy_above_the_lowest_of_these_kcal_per_mol": 0.0}
{"isomer": "Nc1nc(B(O)O)c(Cl)cc1/N=N\\[C@H](O)OC(=O)c1cocn1", "enthalpy_above_the_lowest_of_these_kcal_per_mol": 12.6}

C10H8O2 (±0.2 kcal/mol)

{"isomer": "C#CCC(=O)/C=C/c1ccco1", "enthalpy_above_the_lowest_of_these_kcal_per_mol": 0.0}
{"isomer": "C#CCC(=O)/C=C\\c1ccco1", "enthalpy_above_the_lowest_of_these_kcal_per_mol": 3.1}

C6H11F3O2Si (±0.5 kcal/mol)

{"isomer": "C[Si](C)(C)CC(=O)OC(F)(F)F", "enthalpy_above_the_lowest_of_these_kcal_per_mol": 0.0}
{"isomer": "C[Si](C)(C)O/C=C\\OC(F)(F)F", "enthalpy_above_the_lowest_of_these_kcal_per_mol": 6.9}
{"isomer": "C[C@H](C[SiH3])OC(=O)CC(F)(F)F", "enthalpy_above_the_lowest_of_these_kcal_per_mol": 32.6}
{"isomer": "FC(F)(F)OCO[SiH2]C1CCC1", "enthalpy_above_the_lowest_of_these_kcal_per_mol": 36.4}

C9H9BN2O5 (±0.3 kcal/mol)

{"isomer": "O=C(CB(O)O)/N=C/c1ccc([N+](=O)[O-])cc1", "enthalpy_above_the_lowest_of_these_kcal_per_mol": 0.0}
{"isomer": "O=C(CB(O)O)/N=C\\c1ccc([N+](=O)[O-])cc1", "enthalpy_above_the_lowest_of_these_kcal_per_mol": 3.0}

C9H11ClN2O (±0.6 kcal/mol)

{"isomer": "CCc1cc(Cl)cc(NC(C)=O)n1", "enthalpy_above_the_lowest_of_these_kcal_per_mol": 0.0}
{"isomer": "CNc1cc(Cl)c(C(N)=O)cc1C", "enthalpy_above_the_lowest_of_these_kcal_per_mol": 4.9}
{"isomer": "CC(=O)N[C@H](Cl)Cc1ccncc1", "enthalpy_above_the_lowest_of_these_kcal_per_mol": 8.5}
{"isomer": "N[C@H](C(=O)NCCl)c1ccccc1", "enthalpy_above_the_lowest_of_these_kcal_per_mol": 9.1}

C5H7F2N5O2 (±0.2 kcal/mol)

{"isomer": "C[C@H](O/C=N/OC(F)F)n1ncnn1", "enthalpy_above_the_lowest_of_these_kcal_per_mol": 0.0}
{"isomer": "C[C@H](O/C=N\\OC(F)F)n1ncnn1", "enthalpy_above_the_lowest_of_these_kcal_per_mol": 0.7}